Interaction energies, computed (gas phase, molecules kept rigid in the shapes that they have in contact, zero with the same shapes far apart, ±0.4 kJ/mol)

C=C[SiH2]C and benzonitrile, N#Cc1ccccc1, Si···C:

distance (Å): energy (kJ/mol)
3.51: -7.7
3.71: -14.4
3.91: -15.9
4.11: -15.0
4.31: -13.1
4.61: -10.1
4.91: -7.4
5.41: -4.5
5.91: -2.7
6.91: -1.2
7.91: -0.6
9.91: -0.2

water, O and nitrogen, N#N, H···N:

1.97: -0.6
2.17: -4.3
2.37: -5.1
2.57: -4.7
2.77: -4.0
3.07: -2.8
3.37: -2.0
3.87: -1.1
4.37: -0.6
5.37: -0.3
6.37: -0.1
8.37: 0.0

methane, C and ethane, CC, C···C:

3.30: -0.9
3.50: -2.9
3.70: -3.3
3.90: -3.1
4.10: -2.6
4.40: -1.9
4.70: -1.3
5.20: -0.7
5.70: -0.4
6.70: -0.2
7.70: -0.1
9.70: 0.0

methylphosphine, CP and hydrogen, [H][H], P···H:

2.77: -0.9
2.97: -2.1
3.17: -2.3
3.37: -2.2
3.57: -1.9
3.87: -1.4
4.17: -1.0
4.67: -0.6
5.17: -0.3
6.17: -0.1
7.17: -0.1
9.17: 0.0

N#C[C@@H](N)CF and dimethyl sulfide, CSC, C···S:

3.08: -16.0
3.28: -23.4
3.48: -25.1
3.68: -24.0
3.88: -21.6
4.18: -17.5
4.48: -13.7
4.98: -9.0
5.48: -5.9
6.48: -2.8
7.48: -1.5
9.48: -0.5

CC#CCCN and hydrogen chloride, Cl, N···H:

1.27: -16.5
1.47: -43.0
1.67: -48.6
1.87: -45.6
2.07: -39.4
2.37: -29.6
2.67: -21.4
3.17: -12.3
3.67: -7.3
4.67: -3.0
5.67: -1.4
7.67: -0.5